Bond strengths of C#CC1CCN(C#C)CC1 (computed, gas phase, 298.15 K, ±2 kJ/mol)

bond: radicals formed; bond dissociation enthalpy (kJ/mol)
C-H: [C]#CC1CCN(C#C)CC1 + [H]; 557.8
C-C: [C]#C + C#CN1CC[CH]CC1; 520.5
C-N: C#CC1CC[N]CC1 + [C]#C; 481.7
C-H: [C]#CN1CCC(C#C)CC1 + [H]; 472.3
C-H: C#CC1[CH]CN(C#C)CC1 + [H]; 426.2
C-H: C#CC1C[CH]N(C#C)CC1 + [H]; 390.7
C-H: C#C[C]1CCN(C#C)CC1 + [H]; 365.9